Computed enthalpies of homolysis of N#Cc1ccc(CN)cc1 (gas phase, 298.15 K, machine-learned potential, ±2 kJ/mol)

bond: radicals formed, enthalpy of homolysis (kJ/mol)
- C-N: [CH2]c1ccc(C#N)cc1 + [NH2], 304.3
- C-H: N#Cc1ccc([CH]N)cc1 + [H], 327.7
- C-C: N#Cc1cc[c]cc1 + [CH2]N, 402.3
- N-H: N#Cc1ccc(C[NH])cc1 + [H], 418.9
- C-H: N#Cc1c[c]c(CN)cc1 + [H], 475.2
- C-H: N#Cc1[c]cc(CN)cc1 + [H], 477.5
- C-C: [C]#N + NCc1cc[c]cc1, 562.5